# Bond lengths and angles of C#C[C@H]1CCC[C@H]2[C@@H]1C[C@H]2F (computed, isolated molecules, atoms numbered as in the SMILES, hydrogens last)

bond: length (Å)
C1#C2: 1.206
C2-C3: 1.467
C3-C4: 1.536
C4-C5: 1.523
C5-C6: 1.524
C6-C7: 1.529
C7-C8: 1.556
C8-C9: 1.547
C9-C10: 1.529
C10-F11: 1.380
C8-C3: 1.529
C10-C7: 1.537

angle: value (degrees)
C1-C2-C3: 179.0
C2-C3-C4: 110.1
C2-C3-C8: 109.7
C4-C3-C8: 112.0
C3-C4-C5: 111.1
C4-C5-C6: 109.9
C5-C6-C7: 111.9
C6-C7-C8: 113.1
C6-C7-C10: 112.8
C8-C7-C10: 85.7
C7-C8-C9: 88.4
C7-C8-C3: 118.6
C9-C8-C3: 120.5
C8-C9-C10: 86.3